## Bonds broken and formed, calculated (isolated molecules, 298.15 K, bond dissociation enthalpies in kJ/mol, ±1.8 kJ/mol)

CC(Cl)N=O + hydrogen sulfide, S → CC(S)(Cl)N=O + hydrogen, [H][H]: ΔH 52 kJ/mol
  broken: C-H in CC(Cl)N=O 296, S-H in hydrogen sulfide, S 380
  formed: C-S in CC(S)(Cl)N=O 189, H-H in hydrogen, [H][H] 435